## Bond strengths, calculated (gas phase, 298.15 K, ±0.02 eV)

### OCN1CCOC(S)C1

{"bond": "C-S", "radicals_formed": "OCN1C[CH]OCC1 + [SH] (sulfanyl radical)", "bond_dissociation_enthalpy_ev": 3.196}
{"bond": "C-N", "radicals_formed": "[CH2]O + SC1C[N]CCO1", "bond_dissociation_enthalpy_ev": 3.593}
{"bond": "S-H", "radicals_formed": "OCN1CCOC([S])C1 + [H] (hydrogen atom)", "bond_dissociation_enthalpy_ev": 3.804}
{"bond": "C-O", "radicals_formed": "[OH] (hydroxyl radical) + [CH2]N1CCOC(S)C1", "bond_dissociation_enthalpy_ev": 3.939}
{"bond": "C-H", "radicals_formed": "OCN1[CH]C(S)OCC1 + [H] (hydrogen atom)", "bond_dissociation_enthalpy_ev": 3.963}
{"bond": "C-H", "radicals_formed": "OCN1[CH]COC(S)C1 + [H] (hydrogen atom)", "bond_dissociation_enthalpy_ev": 4.076}
{"bond": "C-H", "radicals_formed": "OCN1CCO[C](S)C1 + [H] (hydrogen atom)", "bond_dissociation_enthalpy_ev": 4.094}
{"bond": "C-H", "radicals_formed": "O[CH]N1CCOC(S)C1 + [H] (hydrogen atom)", "bond_dissociation_enthalpy_ev": 4.139}
{"bond": "C-H", "radicals_formed": "OCN1C[CH]OC(S)C1 + [H] (hydrogen atom)", "bond_dissociation_enthalpy_ev": 4.230}
{"bond": "O-H", "radicals_formed": "[O]CN1CCOC(S)C1 + [H] (hydrogen atom)", "bond_dissociation_enthalpy_ev": 4.554}

### FCCC(Br)Br

{"bond": "C-Br", "radicals_formed": "FCC[CH]Br + [Br] (bromine atom)", "bond_dissociation_enthalpy_ev": 2.860}
{"bond": "C-C", "radicals_formed": "[CH2]CF + Br[CH]Br", "bond_dissociation_enthalpy_ev": 3.876}
{"bond": "C-C", "radicals_formed": "[CH2]F + [CH2]C(Br)Br", "bond_dissociation_enthalpy_ev": 3.946}
{"bond": "C-H", "radicals_formed": "FCC[C](Br)Br + [H] (hydrogen atom)", "bond_dissociation_enthalpy_ev": 4.193}
{"bond": "C-H", "radicals_formed": "F[CH]CC(Br)Br + [H] (hydrogen atom)", "bond_dissociation_enthalpy_ev": 4.330}
{"bond": "C-H", "radicals_formed": "FC[CH]C(Br)Br + [H] (hydrogen atom)", "bond_dissociation_enthalpy_ev": 4.338}
{"bond": "C-F", "radicals_formed": "[F] (fluorine atom) + [CH2]CC(Br)Br", "bond_dissociation_enthalpy_ev": 4.898}

### c1noc2c1CCCN2

{"bond": "N-H", "radicals_formed": "c1noc2c1CCC[N]2 + [H] (hydrogen atom)", "bond_dissociation_enthalpy_ev": 3.626}
{"bond": "C-H", "radicals_formed": "[CH]1CCNc2oncc21 + [H] (hydrogen atom)", "bond_dissociation_enthalpy_ev": 3.841}
{"bond": "C-H", "radicals_formed": "[CH]1CCc2cnoc2N1 + [H] (hydrogen atom)", "bond_dissociation_enthalpy_ev": 4.013}
{"bond": "C-H", "radicals_formed": "[CH]1CNc2oncc2C1 + [H] (hydrogen atom)", "bond_dissociation_enthalpy_ev": 4.346}
{"bond": "C-H", "radicals_formed": "[c]1noc2c1CCCN2 + [H] (hydrogen atom)", "bond_dissociation_enthalpy_ev": 5.005}

### O=C(CBr)OCCO

{"bond": "C-Br", "radicals_formed": "[CH2]C(=O)OCCO + [Br] (bromine atom)", "bond_dissociation_enthalpy_ev": 2.743}
{"bond": "C-C", "radicals_formed": "[CH2]OC(=O)CBr + [CH2]O", "bond_dissociation_enthalpy_ev": 3.815}
{"bond": "C-C", "radicals_formed": "O=[C]OCCO + [CH2]Br", "bond_dissociation_enthalpy_ev": 3.890}
{"bond": "C-O", "radicals_formed": "[O]C(=O)CBr + [CH2]CO", "bond_dissociation_enthalpy_ev": 3.963}
{"bond": "C-H", "radicals_formed": "O=C(CBr)OC[CH]O + [H] (hydrogen atom)", "bond_dissociation_enthalpy_ev": 3.983}
{"bond": "C-H", "radicals_formed": "O=C([CH]Br)OCCO + [H] (hydrogen atom)", "bond_dissociation_enthalpy_ev": 4.064}
{"bond": "C-O", "radicals_formed": "[CH2]COC(=O)CBr + [OH] (hydroxyl radical)", "bond_dissociation_enthalpy_ev": 4.162}
{"bond": "C-O", "radicals_formed": "O=[C]CBr + [O]CCO", "bond_dissociation_enthalpy_ev": 4.252}
{"bond": "C-H", "radicals_formed": "O=C(CBr)O[CH]CO + [H] (hydrogen atom)", "bond_dissociation_enthalpy_ev": 4.340}
{"bond": "O-H", "radicals_formed": "[O]CCOC(=O)CBr + [H] (hydrogen atom)", "bond_dissociation_enthalpy_ev": 4.654}

### CC(=O)NN1C=CCC1

{"bond": "N-N", "radicals_formed": "CC([NH])=O + C1=C[N]CC1", "bond_dissociation_enthalpy_ev": 2.408}
{"bond": "C-N", "radicals_formed": "C[C]=O (acetyl radical) + [NH]N1C=CCC1", "bond_dissociation_enthalpy_ev": 3.182}
{"bond": "N-H", "radicals_formed": "CC(=O)[N]N1C=CCC1 + [H] (hydrogen atom)", "bond_dissociation_enthalpy_ev": 3.393}
{"bond": "C-H", "radicals_formed": "CC(=O)NN1C=C[CH]C1 + [H] (hydrogen atom)", "bond_dissociation_enthalpy_ev": 3.594}
{"bond": "C-C", "radicals_formed": "[CH3] (methyl radical) + O=[C]NN1C=CCC1", "bond_dissociation_enthalpy_ev": 3.810}
{"bond": "C-H", "radicals_formed": "CC(=O)NN1[CH]CC=C1 + [H] (hydrogen atom)", "bond_dissociation_enthalpy_ev": 4.012}
{"bond": "C-H", "radicals_formed": "[CH2]C(=O)NN1C=CCC1 + [H] (hydrogen atom)", "bond_dissociation_enthalpy_ev": 4.259}
{"bond": "C-H", "radicals_formed": "CC(=O)NN1[C]=CCC1 + [H] (hydrogen atom)", "bond_dissociation_enthalpy_ev": 5.005}
{"bond": "C-H", "radicals_formed": "CC(=O)NN1C=[C]CC1 + [H] (hydrogen atom)", "bond_dissociation_enthalpy_ev": 5.072}

### CC(=O)CC(O)C#N

{"bond": "C-C", "radicals_formed": "[CH2]C(C)=O + N#C[CH]O", "bond_dissociation_enthalpy_ev": 3.217}
{"bond": "C-H", "radicals_formed": "CC(=O)C[C](O)C#N + [H] (hydrogen atom)", "bond_dissociation_enthalpy_ev": 3.712}
{"bond": "C-O", "radicals_formed": "CC(=O)C[CH]C#N + [OH] (hydroxyl radical)", "bond_dissociation_enthalpy_ev": 3.743}
{"bond": "C-C", "radicals_formed": "C[C]=O (acetyl radical) + [CH2]C(O)C#N", "bond_dissociation_enthalpy_ev": 3.761}
{"bond": "C-C", "radicals_formed": "[CH3] (methyl radical) + N#CC(O)C[C]=O", "bond_dissociation_enthalpy_ev": 3.789}
{"bond": "C-H", "radicals_formed": "CC(=O)[CH]C(O)C#N + [H] (hydrogen atom)", "bond_dissociation_enthalpy_ev": 4.164}
{"bond": "C-H", "radicals_formed": "[CH2]C(=O)CC(O)C#N + [H] (hydrogen atom)", "bond_dissociation_enthalpy_ev": 4.181}
{"bond": "O-H", "radicals_formed": "CC(=O)CC([O])C#N + [H] (hydrogen atom)", "bond_dissociation_enthalpy_ev": 4.755}
{"bond": "C-C", "radicals_formed": "CC(=O)C[CH]O + [C]#N", "bond_dissociation_enthalpy_ev": 4.863}

### CC(C)C=CCC(C)C

{"bond": "C-C", "radicals_formed": "[CH2]C=CC(C)C + C[CH]C (isopropyl radical)", "bond_dissociation_enthalpy_ev": 3.193}
{"bond": "C-C", "radicals_formed": "[CH3] (methyl radical) + C[CH]C=CCC(C)C", "bond_dissociation_enthalpy_ev": 3.228}
{"bond": "C-H", "radicals_formed": "C[C](C)C=CCC(C)C + [H] (hydrogen atom)", "bond_dissociation_enthalpy_ev": 3.626}
{"bond": "C-H", "radicals_formed": "CC(C)[CH]C=CC(C)C + [H] (hydrogen atom)", "bond_dissociation_enthalpy_ev": 3.729}
{"bond": "C-C", "radicals_formed": "C[CH]CC=CC(C)C + [CH3] (methyl radical)", "bond_dissociation_enthalpy_ev": 3.855}
{"bond": "C-H", "radicals_formed": "C[C](C)CC=CC(C)C + [H] (hydrogen atom)", "bond_dissociation_enthalpy_ev": 4.217}
{"bond": "C-C", "radicals_formed": "C[CH]C (isopropyl radical) + [CH]=CCC(C)C", "bond_dissociation_enthalpy_ev": 4.310}
{"bond": "C-C", "radicals_formed": "[CH]=CC(C)C + [CH2]C(C)C", "bond_dissociation_enthalpy_ev": 4.386}
{"bond": "C-H", "radicals_formed": "[CH2]C(C)CC=CC(C)C + [H] (hydrogen atom)", "bond_dissociation_enthalpy_ev": 4.412}
{"bond": "C-H", "radicals_formed": "[CH2]C(C)C=CCC(C)C + [H] (hydrogen atom)", "bond_dissociation_enthalpy_ev": 4.441}
{"bond": "C-H", "radicals_formed": "CC(C)C=[C]CC(C)C + [H] (hydrogen atom)", "bond_dissociation_enthalpy_ev": 4.686}
{"bond": "C-H", "radicals_formed": "CC(C)[C]=CCC(C)C + [H] (hydrogen atom)", "bond_dissociation_enthalpy_ev": 4.707}